# Computed vibrations (isolated molecules, harmonic)

## O=Cc1nnc(C/C=N\OC(F)(F)F)c(C=O)n1, C8H5F3N4O3

Frequencies (harmonic, cm-1): 15, 27, 36, 58, 85, 98, 122, 151, 161, 181, 217, 236, 254, 344, 374, 408, 425, 431, 440, 472, 510, 565, 593, 625, 640, 671, 688, 740, 758, 802, 840, 886, 925, 942, 990, 994, 1010, 1021, 1038, 1093, 1201, 1214, 1251, 1256, 1271, 1299, 1340, 1352, 1374, 1381, 1415, 1429, 1462, 1559, 1575, 1706, 1766, 1782, 3003, 3007, 3066, 3124, 3213
Zero-point energy: 88.5 kcal/mol
Entropy at 298.15 K (vibrations below 60 cm^-1 counted as 60): 538.8 J/(mol K)
Rotational constants (GHz): 0.558, 0.314, 0.247

## O=Cc1nnc(NCN2[C@@H](CO)C[C@@H]3CCC[C@@]32SC(F)(F)F)s1, C13H17F3N4O2S2

Frequencies (harmonic, cm-1): 14, 30, 33, 42, 50, 77, 82, 100, 114, 118, 130, 144, 152, 190, 200, 213, 224, 232, 243, 255, 299, 312, 337, 360, 370, 385, 399, 448, 461, 485, 493, 522, 538, 551, 564, 566, 577, 635, 643, 649, 652, 662, 717, 770, 802, 818, 845, 864, 882, 888, 929, 945, 963, 999, 1001, 1024, 1034, 1052, 1074, 1085, 1088, 1092, 1120, 1139, 1141, 1145, 1162, 1186, 1193, 1206, 1213, 1223, 1242, 1245, 1253, 1267, 1276, 1284, 1304, 1321, 1326, 1330, 1348, 1354, 1357, 1370, 1371, 1405, 1422, 1465, 1488, 1489, 1496, 1498, 1499, 1510, 1514, 1525, 1547, 1741, 2943, 3001, 3010, 3023, 3032, 3037, 3051, 3063, 3072, 3072, 3094, 3104, 3113, 3122, 3133, 3614, 3864
Zero-point energy: 195.5 kcal/mol
Entropy at 298.15 K (vibrations below 60 cm^-1 counted as 60): 674.0 J/(mol K)
Rotational constants (GHz): 0.323, 0.114, 0.104

## O=Cc1nnc(NCN2[C@@H](CO)C[C@H]3CCC[C@@]32SC(F)(F)F)s1, C13H17F3N4O2S2

Frequencies (harmonic, cm-1): 20, 24, 42, 53, 66, 76, 89, 93, 118, 125, 138, 158, 164, 169, 210, 214, 248, 270, 273, 289, 319, 324, 348, 371, 394, 411, 422, 434, 470, 481, 490, 505, 527, 549, 560, 569, 592, 605, 647, 651, 653, 662, 692, 751, 764, 768, 811, 817, 859, 895, 917, 923, 973, 987, 1001, 1012, 1016, 1040, 1067, 1077, 1099, 1115, 1127, 1141, 1149, 1156, 1166, 1183, 1188, 1208, 1217, 1227, 1235, 1259, 1268, 1278, 1283, 1288, 1299, 1328, 1339, 1343, 1350, 1354, 1367, 1371, 1410, 1423, 1428, 1446, 1489, 1492, 1494, 1508, 1511, 1513, 1520, 1524, 1556, 1742, 3001, 3002, 3010, 3016, 3025, 3054, 3060, 3074, 3081, 3085, 3116, 3124, 3131, 3132, 3146, 3648, 3764
Zero-point energy: 195.9 kcal/mol
Entropy at 298.15 K (vibrations below 60 cm^-1 counted as 60): 665.4 J/(mol K)
Rotational constants (GHz): 0.318, 0.137, 0.123